**Computed enthalpies of isomers (gas phase, 298.15 K, from a machine-learned potential, ±0.017 eV)**

C9H18Si

| isomer | enthalpy above the lowest of these (eV) |
| --- | --- |
| C[Si](C)(C)[C@@H]1C=CCCC1 | 0.000 |
| CC[C@@H]1C=C([Si](C)(C)C)C1 | 1.031 |
| C[Si](C)(C)[C@@H]1CC=CCC1 | 0.037 |
| CC(C)(C)/C=C(\[SiH3])C1CC1 | 2.375 |

C17H34N4OS

| isomer | enthalpy above the lowest of these (eV) |
| --- | --- |
| CC(=O)N[C@@H](S[C@@H]1CCCCNCC1)[C@]1(CN(C)C)CCCN1 | 0.012 |
| CC(=O)N[C@@H](S[C@H]1CCCCNCC1)[C@@]1(CN(C)C)CCCN1 | 0.038 |
| CC(=O)N[C@@H](S[C@H]1CCCCNCC1)[C@]1(CN(C)C)CCCN1 | 0.000 |
| CC(=O)N[C@@H](S[C@@H]1CCCCNCC1)[C@@]1(CN(C)C)CCCN1 | 0.011 |